**Heats of reaction, computed (gas phase, 298.15 K, machine-learned potential, ±0.7 kcal/mol)**

reaction,type,ΔH (kcal/mol)
Nc1cc(Cl)cc(C2CC2)c1 + ClCl (chlorine) ⇌ Nc1cc(Cl)c(Cl)c(C2CC2)c1 + Cl (hydrogen chloride),chlorination of the aromatic ring,-26.4
Nc1cc(Cl)cc(C2CC2)c1 + ClCl (chlorine) ⇌ Nc1cc(Cl)cc(C2(Cl)CC2)c1 + Cl (hydrogen chloride),chlorination of a saturated carbon,-28.1
N#CCCC(F)c1ccc(N)cc1 + O[N+](=O)[O-] (nitric acid) ⇌ N#CCCC(F)c1ccc(N)c([N+](=O)[O-])c1 + O (water),nitration of the aromatic ring with nitric acid,-31.5
N#CCCC(F)c1ccc(N)cc1 + ClCl (chlorine) ⇌ N#CCC(Cl)C(F)c1ccc(N)cc1 + Cl (hydrogen chloride),chlorination of a saturated carbon,-27.7
CS(=O)(=O)C1COOO1 + ClCl (chlorine) ⇌ O=S(=O)(CCl)C1COOO1 + Cl (hydrogen chloride),chlorination of a saturated carbon,-20.9
CS(=O)(=O)C1COOO1 + ClCl (chlorine) ⇌ CS(=O)(=O)C1(Cl)COOO1 + Cl (hydrogen chloride),chlorination of a saturated carbon,-26.4